Calculated reaction energies (gas phase, 298.15 K, ±0.7 kcal/mol)

| reaction | type | reaction enthalpy (kcal/mol) |
| --- | --- | --- |
| NCC1CCC(CCl)CC1 = C=C1CCC(CN)CC1 + hydrogen chloride, Cl | loss of hydrogen chloride | 13.6 |
| NCC1CCC(CCl)CC1 + methane, C = CC1CCC(CCl)CC1 + methylamine, CN | exchange of groups with methane | 4.1 |
| NCC1CCC(CCl)CC1 + water, O = NCC1CCC(CO)CC1 + hydrogen chloride, Cl | exchange of chlorine for hydroxyl | 6.9 |
| NCC1CCC(CCl)CC1 + chlorine, ClCl = NCC1CCC(C(Cl)Cl)CC1 + hydrogen chloride, Cl | chlorination of a saturated carbon | -27.4 |
| NCC1CCC(CCl)CC1 + methane, C = CC1CCC(CN)CC1 + chloromethane, CCl | exchange of groups with methane | 4.7 |
| NCC1CCC(CCl)CC1 + chlorine, ClCl = NCC1CCC(CCl)C(Cl)C1 + hydrogen chloride, Cl | chlorination of a saturated carbon | -32.2 |
| COCCCCCC(F)(F)F + chlorine, ClCl = FC(F)(F)CCCCCOCCl + hydrogen chloride, Cl | chlorination of a saturated carbon | -32.4 |
| COCCCCCC(F)(F)F + methane, C = CCCCCC(F)(F)F + dimethyl ether, COC | exchange of groups with methane | 5.8 |
| COCCCCCC(F)(F)F + chlorine, ClCl = COCCCC(Cl)CC(F)(F)F + hydrogen chloride, Cl | chlorination of a saturated carbon | -28.9 |
| COCCCCCC(F)(F)F + methane, C = CCCCCCOC + fluoroform, FC(F)F | exchange of groups with methane | 11.3 |
| COc1cc(OC(C)=O)co1 + nitric acid, O[N+](=O)[O-] = COc1occ(OC(C)=O)c1[N+](=O)[O-] + water, O | nitration of the aromatic ring with nitric acid | -23.6 |
| COc1cc(OC(C)=O)co1 + nitric acid, O[N+](=O)[O-] = COc1cc(OC(C)=O)c([N+](=O)[O-])o1 + water, O | nitration of the aromatic ring with nitric acid | -24.7 |
| COc1cc(OC(C)=O)co1 + chlorine, ClCl = COc1cc(OC(=O)CCl)co1 + hydrogen chloride, Cl | chlorination of a saturated carbon | -22.5 |
| COc1cc(OC(C)=O)co1 + methane, C = ethane, CC + COc1cc(OC=O)co1 | exchange of groups with methane | 10.1 |
| COc1cc(OC(C)=O)co1 + chlorine, ClCl = COc1cc(OC(C)=O)c(Cl)o1 + hydrogen chloride, Cl | chlorination of the aromatic ring | -23.8 |
| COc1cc(OC(C)=O)co1 + water, O = acetic acid, CC(=O)O + COc1cc(O)co1 | hydrolysis of the C(=O)-O bond | 0.6 |
| COc1cc(OC(C)=O)co1 + chlorine, ClCl = CC(=O)Oc1coc(OCCl)c1 + hydrogen chloride, Cl | chlorination of a saturated carbon | -28.8 |
| COc1cc(OC(C)=O)co1 + chlorine, ClCl = COc1occ(OC(C)=O)c1Cl + hydrogen chloride, Cl | chlorination of the aromatic ring | -23.3 |
| CC(=O)OCC=CCCc1ccccc1 + chlorine, ClCl = CC(=O)OCC=CC(Cl)Cc1ccccc1 + hydrogen chloride, Cl | chlorination of a saturated carbon | -28.8 |
| CC(=O)OCC=CCCc1ccccc1 + hydrogen chloride, Cl = CC(=O)OCCC(Cl)CCc1ccccc1 | addition of hydrogen chloride to the C=C bond | -15.7 |
| CC(=O)OCC=CCCc1ccccc1 + hydrogen bromide, Br = CC(=O)OCCC(Br)CCc1ccccc1 | addition of hydrogen bromide to the C=C bond | -17.0 |
| CC(=O)OCC=CCCc1ccccc1 + chlorine, ClCl = CC(=O)OC(Cl)C=CCCc1ccccc1 + hydrogen chloride, Cl | chlorination of a saturated carbon | -29.7 |
| CC(=O)OCC=CCCc1ccccc1 + water, O = CC(=O)OCCC(O)CCc1ccccc1 | addition of water to the C=C bond | -10.4 |
| CC(=O)OCC=CCCc1ccccc1 + 1,3-butadiene, C=CC=C = CC(=O)OCC1CC=CCC1CCc1ccccc1 | Diels-Alder reaction with 1,3-butadiene | -38.3 |
| CC(=O)OCC=CCCc1ccccc1 + hydrogen, [H][H] = CC(=O)OCCCCCc1ccccc1 | hydrogenation of the C=C bond | -28.5 |
| CC(=O)OCC=CCCc1ccccc1 + nitric acid, O[N+](=O)[O-] = CC(=O)OCC=CCCc1cccc([N+](=O)[O-])c1 + water, O | nitration of the aromatic ring with nitric acid | -30.8 |
| C#CC=CN(C)C + methane, C = acetylene, C#C + CC=CN(C)C | exchange of groups with methane | 10.9 |
| C#CC=CN(C)C + methane, C = propyne, C#CC + C=CN(C)C | exchange of groups with methane | 6.7 |
| C#CC=CN(C)C + chlorine, ClCl = C#CC=CN(C)CCl + hydrogen chloride, Cl | chlorination of a saturated carbon | -32.5 |
| C#CC=CN(C)C + 1,3-butadiene, C=CC=C = C#CC1CC=CCC1N(C)C | Diels-Alder reaction with 1,3-butadiene | -29.0 |
| C#CC=CN(C)C + bromine, BrBr = C#CC(Br)C(Br)N(C)C | addition of bromine to the C=C bond | -21.7 |
| C#CC=CN(C)C + water, O = C#CCC(O)N(C)C | addition of water to the C=C bond | -6.2 |
| C#CC=CN(C)C + hydrogen chloride, Cl = C#CC(Cl)CN(C)C | addition of hydrogen chloride to the C=C bond | -1.8 |
| C#CC=CN(C)C + water, O = C#CC(O)CN(C)C | addition of water to the C=C bond | -0.6 |